Electron affinities of radicals, calculated (gas phase, 298.15 K, ±0.02 eV)

radical,anion,electron affinity (eV)
CS(=O)[C]1CN=NN1,CS(=O)[C-]1CN=NN1,1.679
CC1CN=N[N]1,CC1CN=N[N-]1,2.041
CC(C)C1CN=N[N]1,CC(C)C1CN=N[N-]1,2.105
COCC1CN=N[N]1,COCC1CN=N[N-]1,2.164
CP(C)C1CN=N[N]1,CP(C)C1CN=N[N-]1,2.227
[CH2]S(=O)C1CN=NN1,[CH2-]S(=O)C1CN=NN1,2.385
[CH2]S(=O)(=O)N1CCN=N1,[CH2-]S(=O)(=O)N1CCN=N1,2.712
CS(=O)C1CN=N[N]1,CS(=O)C1CN=N[N-]1,2.791